**Computed bonds broken and formed (gas phase, 298.15 K, bond dissociation enthalpies in kJ/mol, machine-learned potential, ±2 kJ/mol)**

CCC1(Cl)CCC1 + hydrogen chloride (Cl) → ClCC1(Cl)CCC1 + methane (C); broken C-C in CCC1(Cl)CCC1 377, Cl-H in hydrogen chloride (Cl) 431; formed C-Cl in ClCC1(Cl)CCC1 351, C-H in methane (C) 438; ΔH 808 - 789 = 19 kJ/mol

CCC1C(F)N1B(O)O + hydrogen sulfide (S) → CCS + OB(O)N1CC1F; broken C-C in CCC1C(F)N1B(O)O 394, S-H in hydrogen sulfide (S) 380; formed C-S in CCS 311, C-H in OB(O)N1CC1F 431; ΔH 774 - 742 = 32 kJ/mol